## Computed enthalpies of homolysis (gas phase, 298.15 K, ±2 kJ/mol)

### O=C(CCCl)C(O)CCO

{"bond": "C-C", "radicals_formed": "O=[C]C(O)CCO + [CH2]CCl", "enthalpy_of_homolysis_kj_per_mol": 359}
{"bond": "C-C", "radicals_formed": "[CH2]C(=O)C(O)CCO + [CH2]Cl", "enthalpy_of_homolysis_kj_per_mol": 346}
{"bond": "C-Cl", "radicals_formed": "[CH2]CC(=O)C(O)CCO + chlorine atom ([Cl])", "enthalpy_of_homolysis_kj_per_mol": 351}
{"bond": "C-C", "radicals_formed": "O=[C]CCCl + O[CH]CCO", "enthalpy_of_homolysis_kj_per_mol": 338}
{"bond": "C-O", "radicals_formed": "O=C([CH]CCO)CCCl + hydroxyl radical ([OH])", "enthalpy_of_homolysis_kj_per_mol": 371}
{"bond": "C-C", "radicals_formed": "O=C([CH]O)CCCl + [CH2]CO", "enthalpy_of_homolysis_kj_per_mol": 306}
{"bond": "C-C", "radicals_formed": "[CH2]C(O)C(=O)CCCl + [CH2]O", "enthalpy_of_homolysis_kj_per_mol": 371}
{"bond": "C-O", "radicals_formed": "[CH2]CC(O)C(=O)CCCl + hydroxyl radical ([OH])", "enthalpy_of_homolysis_kj_per_mol": 398}
{"bond": "C-H", "radicals_formed": "O=C([CH]CCl)C(O)CCO + hydrogen atom ([H])", "enthalpy_of_homolysis_kj_per_mol": 391}
{"bond": "C-H", "radicals_formed": "O=C(C[CH]Cl)C(O)CCO + hydrogen atom ([H])", "enthalpy_of_homolysis_kj_per_mol": 410}
{"bond": "C-H", "radicals_formed": "O=C(CCCl)[C](O)CCO + hydrogen atom ([H])", "enthalpy_of_homolysis_kj_per_mol": 331}
{"bond": "O-H", "radicals_formed": "[O]C(CCO)C(=O)CCCl + hydrogen atom ([H])", "enthalpy_of_homolysis_kj_per_mol": 450}
{"bond": "C-H", "radicals_formed": "O=C(CCCl)C(O)[CH]CO + hydrogen atom ([H])", "enthalpy_of_homolysis_kj_per_mol": 419}
{"bond": "C-H", "radicals_formed": "O=C(CCCl)C(O)C[CH]O + hydrogen atom ([H])", "enthalpy_of_homolysis_kj_per_mol": 389}
{"bond": "O-H", "radicals_formed": "[O]CCC(O)C(=O)CCCl + hydrogen atom ([H])", "enthalpy_of_homolysis_kj_per_mol": 438}

### O=C(CCCl)C(O)CF

{"bond": "C-C", "radicals_formed": "O=[C]C(O)CF + [CH2]CCl", "enthalpy_of_homolysis_kj_per_mol": 359}
{"bond": "C-C", "radicals_formed": "[CH2]C(=O)C(O)CF + [CH2]Cl", "enthalpy_of_homolysis_kj_per_mol": 342}
{"bond": "C-Cl", "radicals_formed": "[CH2]CC(=O)C(O)CF + chlorine atom ([Cl])", "enthalpy_of_homolysis_kj_per_mol": 352}
{"bond": "C-C", "radicals_formed": "O=[C]CCCl + O[CH]CF", "enthalpy_of_homolysis_kj_per_mol": 337}
{"bond": "C-O", "radicals_formed": "O=C([CH]CF)CCCl + hydroxyl radical ([OH])", "enthalpy_of_homolysis_kj_per_mol": 374}
{"bond": "C-C", "radicals_formed": "O=C([CH]O)CCCl + [CH2]F", "enthalpy_of_homolysis_kj_per_mol": 302}
{"bond": "C-F", "radicals_formed": "[CH2]C(O)C(=O)CCCl + fluorine atom ([F])", "enthalpy_of_homolysis_kj_per_mol": 469}
{"bond": "C-H", "radicals_formed": "O=C([CH]CCl)C(O)CF + hydrogen atom ([H])", "enthalpy_of_homolysis_kj_per_mol": 388}
{"bond": "C-H", "radicals_formed": "O=C(C[CH]Cl)C(O)CF + hydrogen atom ([H])", "enthalpy_of_homolysis_kj_per_mol": 410}
{"bond": "C-H", "radicals_formed": "O=C(CCCl)[C](O)CF + hydrogen atom ([H])", "enthalpy_of_homolysis_kj_per_mol": 337}
{"bond": "O-H", "radicals_formed": "[O]C(CF)C(=O)CCCl + hydrogen atom ([H])", "enthalpy_of_homolysis_kj_per_mol": 454}
{"bond": "C-H", "radicals_formed": "O=C(CCCl)C(O)[CH]F + hydrogen atom ([H])", "enthalpy_of_homolysis_kj_per_mol": 420}

### O=C(CCO)C(O)Br

{"bond": "C-C", "radicals_formed": "O=[C]C(O)Br + [CH2]CO", "enthalpy_of_homolysis_kj_per_mol": 381}
{"bond": "C-C", "radicals_formed": "[CH2]C(=O)C(O)Br + [CH2]O", "enthalpy_of_homolysis_kj_per_mol": 345}
{"bond": "C-O", "radicals_formed": "[CH2]CC(=O)C(O)Br + hydroxyl radical ([OH])", "enthalpy_of_homolysis_kj_per_mol": 401}
{"bond": "C-C", "radicals_formed": "O=[C]CCO + O[CH]Br", "enthalpy_of_homolysis_kj_per_mol": 346}
{"bond": "C-O", "radicals_formed": "O=C([CH]Br)CCO + hydroxyl radical ([OH])", "enthalpy_of_homolysis_kj_per_mol": 390}
{"bond": "C-Br", "radicals_formed": "O=C([CH]O)CCO + bromine atom ([Br])", "enthalpy_of_homolysis_kj_per_mol": 222}
{"bond": "C-H", "radicals_formed": "O=C([CH]CO)C(O)Br + hydrogen atom ([H])", "enthalpy_of_homolysis_kj_per_mol": 391}
{"bond": "C-H", "radicals_formed": "O=C(C[CH]O)C(O)Br + hydrogen atom ([H])", "enthalpy_of_homolysis_kj_per_mol": 397}
{"bond": "O-H", "radicals_formed": "[O]CCC(=O)C(O)Br + hydrogen atom ([H])", "enthalpy_of_homolysis_kj_per_mol": 449}
{"bond": "C-H", "radicals_formed": "O=C(CCO)[C](O)Br + hydrogen atom ([H])", "enthalpy_of_homolysis_kj_per_mol": 353}
{"bond": "O-H", "radicals_formed": "[O]C(Br)C(=O)CCO + hydrogen atom ([H])", "enthalpy_of_homolysis_kj_per_mol": 437}

### O=C(CCl)C(O)c1ccc(F)cc1

{"bond": "C-C", "radicals_formed": "O=[C]C(O)c1ccc(F)cc1 + [CH2]Cl", "enthalpy_of_homolysis_kj_per_mol": 348}
{"bond": "C-Cl", "radicals_formed": "[CH2]C(=O)C(O)c1ccc(F)cc1 + chlorine atom ([Cl])", "enthalpy_of_homolysis_kj_per_mol": 315}
{"bond": "C-C", "radicals_formed": "O=[C]CCl + O[CH]c1ccc(F)cc1", "enthalpy_of_homolysis_kj_per_mol": 293}
{"bond": "C-O", "radicals_formed": "O=C([CH]c1ccc(F)cc1)CCl + hydroxyl radical ([OH])", "enthalpy_of_homolysis_kj_per_mol": 331}
{"bond": "C-C", "radicals_formed": "O=C([CH]O)CCl + Fc1cc[c]cc1", "enthalpy_of_homolysis_kj_per_mol": 351}
{"bond": "C-F", "radicals_formed": "O=C(CCl)C(O)c1cc[c]cc1 + fluorine atom ([F])", "enthalpy_of_homolysis_kj_per_mol": 530}
{"bond": "C-H", "radicals_formed": "O=C([CH]Cl)C(O)c1ccc(F)cc1 + hydrogen atom ([H])", "enthalpy_of_homolysis_kj_per_mol": 377}
{"bond": "C-H", "radicals_formed": "O=C(CCl)[C](O)c1ccc(F)cc1 + hydrogen atom ([H])", "enthalpy_of_homolysis_kj_per_mol": 313}
{"bond": "O-H", "radicals_formed": "[O]C(C(=O)CCl)c1ccc(F)cc1 + hydrogen atom ([H])", "enthalpy_of_homolysis_kj_per_mol": 451}
{"bond": "C-H", "radicals_formed": "O=C(CCl)C(O)c1[c]cc(F)cc1 + hydrogen atom ([H])", "enthalpy_of_homolysis_kj_per_mol": 474}
{"bond": "C-H", "radicals_formed": "O=C(CCl)C(O)c1c[c]c(F)cc1 + hydrogen atom ([H])", "enthalpy_of_homolysis_kj_per_mol": 483}

### O=C(CF)C(O)Oc1ccccc1

{"bond": "C-C", "radicals_formed": "O=[C]C(O)Oc1ccccc1 + [CH2]F", "enthalpy_of_homolysis_kj_per_mol": 359}
{"bond": "C-F", "radicals_formed": "[CH2]C(=O)C(O)Oc1ccccc1 + fluorine atom ([F])", "enthalpy_of_homolysis_kj_per_mol": 427}
{"bond": "C-C", "radicals_formed": "O=[C]CF + O[CH]Oc1ccccc1", "enthalpy_of_homolysis_kj_per_mol": 341}
{"bond": "C-O", "radicals_formed": "O=C([CH]Oc1ccccc1)CF + hydroxyl radical ([OH])", "enthalpy_of_homolysis_kj_per_mol": 369}
{"bond": "C-O", "radicals_formed": "O=C([CH]O)CF + phenoxy radical ([O]c1ccccc1)", "enthalpy_of_homolysis_kj_per_mol": 213}
{"bond": "C-O", "radicals_formed": "[O]C(O)C(=O)CF + phenyl radical ([c]1ccccc1)", "enthalpy_of_homolysis_kj_per_mol": 415}
{"bond": "C-H", "radicals_formed": "O=C([CH]F)C(O)Oc1ccccc1 + hydrogen atom ([H])", "enthalpy_of_homolysis_kj_per_mol": 378}
{"bond": "C-H", "radicals_formed": "O=C(CF)[C](O)Oc1ccccc1 + hydrogen atom ([H])", "enthalpy_of_homolysis_kj_per_mol": 343}
{"bond": "O-H", "radicals_formed": "[O]C(Oc1ccccc1)C(=O)CF + hydrogen atom ([H])", "enthalpy_of_homolysis_kj_per_mol": 448}
{"bond": "C-H", "radicals_formed": "O=C(CF)C(O)Oc1[c]cccc1 + hydrogen atom ([H])", "enthalpy_of_homolysis_kj_per_mol": 478}
{"bond": "C-H", "radicals_formed": "O=C(CF)C(O)Oc1c[c]ccc1 + hydrogen atom ([H])", "enthalpy_of_homolysis_kj_per_mol": 472}
{"bond": "C-H", "radicals_formed": "O=C(CF)C(O)Oc1cc[c]cc1 + hydrogen atom ([H])", "enthalpy_of_homolysis_kj_per_mol": 475}

### O=C(CO)C(O)B(O)O

{"bond": "C-C", "radicals_formed": "O=[C]C(O)B(O)O + [CH2]O", "enthalpy_of_homolysis_kj_per_mol": 356}
{"bond": "C-O", "radicals_formed": "[CH2]C(=O)C(O)B(O)O + hydroxyl radical ([OH])", "enthalpy_of_homolysis_kj_per_mol": 371}
{"bond": "C-C", "radicals_formed": "O=[C]CO + O[CH]B(O)O", "enthalpy_of_homolysis_kj_per_mol": 320}
{"bond": "C-O", "radicals_formed": "O=C([CH]B(O)O)CO + hydroxyl radical ([OH])", "enthalpy_of_homolysis_kj_per_mol": 353}
{"bond": "C-B", "radicals_formed": "O=C([CH]O)CO + O[B]O", "enthalpy_of_homolysis_kj_per_mol": 364}
{"bond": "B-O", "radicals_formed": "O=C(CO)C(O)[B]O + hydroxyl radical ([OH])", "enthalpy_of_homolysis_kj_per_mol": 634}
{"bond": "C-H", "radicals_formed": "O=C([CH]O)C(O)B(O)O + hydrogen atom ([H])", "enthalpy_of_homolysis_kj_per_mol": 337}
{"bond": "O-H", "radicals_formed": "[O]CC(=O)C(O)B(O)O + hydrogen atom ([H])", "enthalpy_of_homolysis_kj_per_mol": 452}
{"bond": "C-H", "radicals_formed": "O=C(CO)[C](O)B(O)O + hydrogen atom ([H])", "enthalpy_of_homolysis_kj_per_mol": 322}
{"bond": "O-H", "radicals_formed": "[O]C(B(O)O)C(=O)CO + hydrogen atom ([H])", "enthalpy_of_homolysis_kj_per_mol": 435}
{"bond": "O-H", "radicals_formed": "[O]B(O)C(O)C(=O)CO + hydrogen atom ([H])", "enthalpy_of_homolysis_kj_per_mol": 486}

### O=C(CO)C(O)C(F)(F)F

{"bond": "C-C", "radicals_formed": "O=[C]C(O)C(F)(F)F + [CH2]O", "enthalpy_of_homolysis_kj_per_mol": 355}
{"bond": "C-O", "radicals_formed": "[CH2]C(=O)C(O)C(F)(F)F + hydroxyl radical ([OH])", "enthalpy_of_homolysis_kj_per_mol": 365}
{"bond": "C-C", "radicals_formed": "O=[C]CO + O[CH]C(F)(F)F", "enthalpy_of_homolysis_kj_per_mol": 336}
{"bond": "C-O", "radicals_formed": "O=C([CH]C(F)(F)F)CO + hydroxyl radical ([OH])", "enthalpy_of_homolysis_kj_per_mol": 384}
{"bond": "C-C", "radicals_formed": "O=C([CH]O)CO + F[C](F)F", "enthalpy_of_homolysis_kj_per_mol": 321}
{"bond": "C-F", "radicals_formed": "O=C(CO)C(O)[C](F)F + fluorine atom ([F])", "enthalpy_of_homolysis_kj_per_mol": 528}
{"bond": "C-H", "radicals_formed": "O=C([CH]O)C(O)C(F)(F)F + hydrogen atom ([H])", "enthalpy_of_homolysis_kj_per_mol": 331}
{"bond": "O-H", "radicals_formed": "[O]CC(=O)C(O)C(F)(F)F + hydrogen atom ([H])", "enthalpy_of_homolysis_kj_per_mol": 453}
{"bond": "C-H", "radicals_formed": "O=C(CO)[C](O)C(F)(F)F + hydrogen atom ([H])", "enthalpy_of_homolysis_kj_per_mol": 352}
{"bond": "O-H", "radicals_formed": "[O]C(C(=O)CO)C(F)(F)F + hydrogen atom ([H])", "enthalpy_of_homolysis_kj_per_mol": 463}

### O=C(CO)C(O)CF

{"bond": "C-C", "radicals_formed": "O=[C]C(O)CF + [CH2]O", "enthalpy_of_homolysis_kj_per_mol": 351}
{"bond": "C-O", "radicals_formed": "[CH2]C(=O)C(O)CF + hydroxyl radical ([OH])", "enthalpy_of_homolysis_kj_per_mol": 368}
{"bond": "C-C", "radicals_formed": "O=[C]CO + O[CH]CF", "enthalpy_of_homolysis_kj_per_mol": 341}
{"bond": "C-O", "radicals_formed": "O=C([CH]CF)CO + hydroxyl radical ([OH])", "enthalpy_of_homolysis_kj_per_mol": 370}
{"bond": "C-C", "radicals_formed": "O=C([CH]O)CO + [CH2]F", "enthalpy_of_homolysis_kj_per_mol": 304}
{"bond": "C-F", "radicals_formed": "[CH2]C(O)C(=O)CO + fluorine atom ([F])", "enthalpy_of_homolysis_kj_per_mol": 469}
{"bond": "C-H", "radicals_formed": "O=C([CH]O)C(O)CF + hydrogen atom ([H])", "enthalpy_of_homolysis_kj_per_mol": 333}
{"bond": "O-H", "radicals_formed": "[O]CC(=O)C(O)CF + hydrogen atom ([H])", "enthalpy_of_homolysis_kj_per_mol": 457}
{"bond": "C-H", "radicals_formed": "O=C(CO)[C](O)CF + hydrogen atom ([H])", "enthalpy_of_homolysis_kj_per_mol": 340}
{"bond": "O-H", "radicals_formed": "[O]C(CF)C(=O)CO + hydrogen atom ([H])", "enthalpy_of_homolysis_kj_per_mol": 455}
{"bond": "C-H", "radicals_formed": "O=C(CO)C(O)[CH]F + hydrogen atom ([H])", "enthalpy_of_homolysis_kj_per_mol": 421}